Bond dissociation enthalpy by substituent (calculated, gas phase, 298.15 K, from a machine-learned potential, ±0.5 kcal/mol):

| substituent | molecule | product | bond dissociation enthalpy (kcal/mol) |
| --- | --- | --- | --- |
| tert-butyl | COCC(N)CC(C)(C)C | COC[CH]CC(C)(C)C + [NH2] | 85.6 |
| methylsulfonyl | COCC(N)CS(C)(=O)=O | COC[CH]CS(C)(=O)=O + [NH2] | 86.3 |
| dimethylphosphino | COCC(N)CP(C)C | COC[CH]CP(C)C + [NH2] | 86.4 |
| mercapto | COCC(N)CS | COC[CH]CS + [NH2] | 86.7 |
| chloro | COCC(N)CCl | COC[CH]CCl + [NH2] | 86.9 |
| ethyl | CCCC(N)COC | CCC[CH]COC + [NH2] | 87.4 |
| aminomethyl | COCC(N)CCN | COC[CH]CCN + [NH2] | 87.6 |
| dimethylamino | COCC(N)CN(C)C | COC[CH]CN(C)C + [NH2] | 87.7 |
| cyclopropyl | COCC(N)CC1CC1 | COC[CH]CC1CC1 + [NH2] | 87.8 |
| chloromethyl | COCC(N)CCCl | COC[CH]CCCl + [NH2] | 87.9 |
| H | COCC(C)N | C[CH]COC + [NH2] | 87.9 |
| methyl | CCC(N)COC | CC[CH]COC + [NH2] | 88.0 |
| acetoxy | COCC(N)COC(C)=O | COC[CH]COC(C)=O + [NH2] | 88.5 |
| phenyl | COCC(N)Cc1ccccc1 | COC[CH]Cc1ccccc1 + [NH2] | 88.5 |
| methoxycarbonyl | COCC(N)CC(=O)OC | COC[CH]CC(=O)OC + [NH2] | 89.0 |
| cyano | COCC(N)CC#N | COC[CH]CC#N + [NH2] | 89.2 |
| ethynyl | C#CCC(N)COC | C#CC[CH]COC + [NH2] | 89.2 |
| carboxy | COCC(N)CC(=O)O | COC[CH]CC(=O)O + [NH2] | 89.4 |